# Reaction enthalpies from bond strengths (calculated, isolated molecules, 298.15 K, bond dissociation enthalpies in kJ/mol, from a machine-learned potential, ±2 kJ/mol)

C=CC1CCN(Br)CC1 + OO → C=C(O)C1CCN(Br)CC1 + O; broken C-H in C=CC1CCN(Br)CC1 453, O-O in OO 210; formed C-O in C=C(O)C1CCN(Br)CC1 458, H-O in O 496; ΔH 663 - 954 = -291 kJ/mol

Nc1ccc(CCN=O)cc1 + S → Nc1ccc(S)cc1 + CCN=O; broken C-C in Nc1ccc(CCN=O)cc1 429, S-H in S 380; formed C-S in Nc1ccc(S)cc1 370, C-H in CCN=O 423; ΔH 809 - 793 = 16 kJ/mol

CS(=O)(=O)c1cc(F)cc(C(N)=O)c1 + N → CS(N)(=O)=O + NC(=O)c1cccc(F)c1; broken S-C in CS(=O)(=O)c1cc(F)cc(C(N)=O)c1 345, N-H in N 449; formed S-N in CS(N)(=O)=O 328, C-H in NC(=O)c1cccc(F)c1 474; ΔH 794 - 802 = -8 kJ/mol

CC(C)c1ccc(OO)cc1 + C → CC(C)(C)c1ccc(OO)cc1 + [H][H]; broken C-H in CC(C)c1ccc(OO)cc1 363, C-H in C 438; formed C-C in CC(C)(C)c1ccc(OO)cc1 317, H-H in [H][H] 435; ΔH 801 - 752 = 49 kJ/mol